## Bond dissociation enthalpy by substituent, computed (gas phase, 298.15 K, from a machine-learned potential, ±0.5 kcal/mol)

substituent	molecule	product	bond dissociation enthalpy (kcal/mol)
ethynyl	C#CC1CCN(Cl)C(=O)C1	C#C[C]1CCN(Cl)C(=O)C1 + [H]	87.5
phenyl	O=C1CC(c2ccccc2)CCN1Cl	O=C1C[C](c2ccccc2)CCN1Cl + [H]	88.6
methoxycarbonyl	COC(=O)C1CCN(Cl)C(=O)C1	COC(=O)[C]1CCN(Cl)C(=O)C1 + [H]	91.3
dimethylamino	CN(C)C1CCN(Cl)C(=O)C1	CN(C)[C]1CCN(Cl)C(=O)C1 + [H]	91.5
methylthio	CSC1CCN(Cl)C(=O)C1	CS[C]1CCN(Cl)C(=O)C1 + [H]	92.2
carbamoyl	NC(=O)C1CCN(Cl)C(=O)C1	NC(=O)[C]1CCN(Cl)C(=O)C1 + [H]	93.0
mercapto	O=C1CC(S)CCN1Cl	O=C1C[C](S)CCN1Cl + [H]	93.5
nitro	O=C1CC([N+](=O)[O-])CCN1Cl	O=C1C[C]([N+](=O)[O-])CCN1Cl + [H]	94.7
methyl	CC1CCN(Cl)C(=O)C1	C[C]1CCN(Cl)C(=O)C1 + [H]	97.5
aminomethyl	NCC1CCN(Cl)C(=O)C1	NC[C]1CCN(Cl)C(=O)C1 + [H]	97.8
hydroxymethyl	O=C1CC(CO)CCN1Cl	O=C1C[C](CO)CCN1Cl + [H]	98.3
H	O=C1CCCCN1Cl	O=C1C[CH]CCN1Cl + [H]	99.3